Conformers of COC(=O)/C(=N/c1ncc(C(C)(C)CF)cn1)c1cnccn1, calculated (gas phase, atoms numbered as in the SMILES, hydrogens last, ±0.004 eV)

conformer,shape,energy above the lowest (eV)
1,C1-O2-C3-O4 1°; O2-C3-C5-N6 10°; C5-N6-C7-N8 -121°; C9-C10-C11-C12 -178°; C10-C11-C14-F15 61°,0.000
2,C1-O2-C3-O4 1°; O2-C3-C5-N6 9°; C5-N6-C7-N8 63°; C9-C10-C11-C12 -128°; C10-C11-C14-F15 63°,0.013
3,C1-O2-C3-O4 0°; O2-C3-C5-N6 39°; C5-N6-C7-N8 -117°; C9-C10-C11-C12 8°; C10-C11-C14-F15 -62°,0.019
4,C1-O2-C3-O4 -1°; O2-C3-C5-N6 -39°; C5-N6-C7-N8 117°; C9-C10-C11-C12 -61°; C10-C11-C14-F15 65°,0.034
5,C1-O2-C3-O4 1°; O2-C3-C5-N6 -134°; C5-N6-C7-N8 -118°; C9-C10-C11-C12 -120°; C10-C11-C14-F15 65°,0.061